# Proton affinities of C#CC(N)C[Si](C)(C)C, calculated (isolated molecules, 298.15 K, ±0.02 eV)

ion formed: atom; proton affinity (eV)
C#CC([NH3+])C[Si](C)(C)C: N; 9.555